Computed geometry (isolated molecules, Å, at the energy minimum)

OCc1cnc(Cc2ccccc2)cn1, C12H12N2O:

Rotational constants (GHz): 1.488, 0.278, 0.273

27
OCc1cnc(Cc2ccccc2)cn1
H 2.70 -4.00 -1.70
H -0.80 -1.74 -2.68
H -1.06 1.37 4.24
C 0.04 1.94 1.67
C 2.17 -3.06 -1.71
H 0.42 -3.89 -2.65
C -1.23 1.62 2.14
C -0.43 1.04 -0.36
C 0.78 -0.63 -1.75
H -0.84 0.59 -2.40
C 0.20 -1.79 -2.26
C 2.07 -0.70 -1.22
N -2.11 1.01 1.34
N 0.45 1.66 0.44
H 2.52 0.19 -0.81
O -3.04 1.61 3.74
H 0.75 2.45 2.32
C 0.88 -3.00 -2.25
C 0.02 0.67 -1.74
H -1.53 3.00 3.74
H -2.42 0.22 -0.54
H 0.66 1.48 -2.12
C 2.76 -1.91 -1.20
H 3.76 -1.95 -0.79
C -1.70 0.72 0.10
C -1.69 1.93 3.54
H -3.33 1.17 2.93

Oc1cnc(C(F)(F)F)cn1, C5H3F3N2O:

Rotational constants (GHz): 2.939, 0.663, 0.597

14
Oc1cnc(C(F)(F)F)cn1
F 0.82 0.35 2.94
C 0.60 -1.36 -0.76
H 1.16 -2.23 -1.07
N 1.01 -0.69 0.30
F 2.03 1.59 1.67
O -0.93 -1.67 -2.52
H -1.73 -1.25 -2.88
N -1.26 0.10 -1.11
F 0.01 2.18 2.14
C 0.29 0.38 0.66
C 0.79 1.13 1.86
C -0.55 -0.95 -1.46
H -1.41 1.64 0.26
C -0.83 0.78 -0.04

Oc1cnccn1, C4H4N2O:

Rotational constants (GHz): 6.048, 2.855, 1.939

11
Oc1cnccn1
C 0.49 -1.42 -0.62
H -0.60 2.69 0.47
C -0.48 -0.38 1.15
N -0.06 -1.51 0.60
H -0.93 -0.42 2.13
H 1.07 -0.15 -2.25
C -0.34 0.84 0.48
N 0.20 0.94 -0.72
O -0.78 1.96 1.08
H 0.83 -2.34 -1.07
C 0.62 -0.21 -1.27

Sc1cnc(Br)cn1, C4H3BrN2S:

Rotational constants (GHz): 5.974, 0.471, 0.437

11
Sc1cnc(Br)cn1
C -0.86 -0.60 -0.07
C 1.13 1.12 0.21
N -0.05 1.53 0.61
H 2.33 -0.47 -0.65
C 1.35 -0.15 -0.33
H -1.49 -2.69 -0.73
C -1.06 0.67 0.47
S -2.23 -1.69 -0.22
N 0.34 -1.01 -0.47
Br 2.59 2.30 0.38
H -2.04 1.00 0.80

Sc1cnc(C2CC2)cn1, C7H8N2S:

Rotational constants (GHz): 4.182, 0.575, 0.527

18
Sc1cnc(C2CC2)cn1
C -1.05 -1.80 1.53
H -0.59 0.21 2.34
C 0.59 0.00 -1.93
C 0.03 0.16 0.27
S 2.45 1.56 -3.17
H -0.66 -2.42 0.73
N 1.68 1.66 -0.61
C -0.76 -0.33 1.42
N -0.14 -0.44 -0.92
C 1.50 1.05 -1.78
H -2.90 -0.64 1.93
C 0.94 1.21 0.40
H 0.45 -0.48 -2.89
H -1.03 -2.24 2.51
H 3.10 2.51 -2.49
C -2.15 -0.86 1.18
H -2.49 -0.85 0.15
H 1.07 1.70 1.35